Computed reaction thermochemistry (isolated molecules, 298.15 K, machine-learned potential, ±0.5 kcal/mol)

reaction	reaction enthalpy (kcal/mol)	Gibbs energy of reaction (kcal/mol)	log10 K
CS(=O)(=O)CCF + C (methane) → CCF + CS(C)(=O)=O (dimethyl sulfone)	1.7	0.0	0.0
CS(=O)(=O)CCF + C (methane) → CCS(C)(=O)=O + CF (fluoromethane)	4.7	3.3	-2.4
N#CC(=O)C1CO1 + NO (hydroxylamine) → N#CC(=NO)C1CO1 + O (water)	-14.1	-12.5	9.2
N#CC(=O)C1CO1 + C (methane) → CC#N (acetonitrile) + O=CC1CO1 (formyloxirane)	-2.9	-3.9	2.9
CCOB(O)O + ClCl (chlorine) → CC(Cl)OB(O)O + Cl (hydrogen chloride)	-32.7	-32.0	23.5
CCOB(O)O + C (methane) → CC (ethane) + COB(O)O	5.8	4.6	-3.3
CN(C)C1CCC1 (dimethylaminocyclobutane) + [H][H] (hydrogen) → CCCCN(C)C	-31.3	-24.5	18.0
CN(C)C1CCC1 (dimethylaminocyclobutane) + ClCl (chlorine) → CN(CCl)C1CCC1 + Cl (hydrogen chloride)	-34.6	-34.3	25.2